Proton affinities, computed (gas phase, 298.15 K, from a machine-learned potential, ±1.8 kJ/mol):

SN1CCNCC1:

| ion formed | atom | proton affinity (kJ/mol) |
| --- | --- | --- |
| SN1CC[NH2+]CC1 | N | 937 |
| S[NH+]1CCNCC1 | N | 914 |
| [SH2+]N1CCNCC1 | S | 803 |

CCOCC(F)(F)F:

| ion formed | atom | proton affinity (kJ/mol) |
| --- | --- | --- |
| CC[OH+]CC(F)(F)F | O | 766 |

CSCOC=O:

| ion formed | atom | proton affinity (kJ/mol) |
| --- | --- | --- |
| CSCOC=[OH+] | O | 808 |
| C[SH+]COC=O | S | 800 |

CC1C=CCOO1:

| ion formed | atom | proton affinity (kJ/mol) |
| --- | --- | --- |
| CC1C=CCO[OH+]1 | O | 774 |
| CC1C=CC[OH+]O1 | O | 767 |